## Proton affinities of CC(CO)CCN, calculated (isolated molecules, 298.15 K, machine-learned potential, ±0.019 eV)

| ion formed | atom | proton affinity (eV) |
| --- | --- | --- |
| CC(CO)CC[NH3+] | N | 10.018 |